# Computed bond strengths (gas phase, 298.15 K, ±1.8 kJ/mol)

## C=CC=CC(C)(C)C

bond: radicals formed | bond dissociation enthalpy (kJ/mol)
- C-C: C=CC=C[C](C)C + [CH3] (methyl radical) | 284.1
- C-C: [CH]=CC=C + C[C](C)C (tert-butyl radical) | 413.7
- C-H: C=C[C]=CC(C)(C)C + [H] (hydrogen atom) | 423.6
- C-H: C=[C]C=CC(C)(C)C + [H] (hydrogen atom) | 427.3
- C-H: [CH2]C(C)(C)C=CC=C + [H] (hydrogen atom) | 427.7
- C-H: C=CC=[C]C(C)(C)C + [H] (hydrogen atom) | 455.0
- C-H: [CH]=CC=CC(C)(C)C + [H] (hydrogen atom) | 467.5
- C-C: [CH]=C (vinyl radical) + [CH]=CC(C)(C)C | 483.7

## C=CC=CC(F)F

- C-H: C=CC=C[C](F)F + [H] (hydrogen atom) | 355.8
- C-F: C=CC=C[CH]F + [F] (fluorine atom) | 418.8
- C-H: C=[C]C=CC(F)F + [H] (hydrogen atom) | 426.2
- C-H: C=C[C]=CC(F)F + [H] (hydrogen atom) | 428.8
- C-C: [CH]=CC=C + F[CH]F | 443.3
- C-H: [CH]=CC=CC(F)F + [H] (hydrogen atom) | 468.4
- C-H: C=CC=[C]C(F)F + [H] (hydrogen atom) | 473.5
- C-C: [CH]=C (vinyl radical) + [CH]=CC(F)F | 488.9

## C=CC=CC1CC1

- C-H: C=CC=C[C]1CC1 + [H] (hydrogen atom) | 373.9
- C-H: C=[C]C=CC1CC1 + [H] (hydrogen atom) | 415.7
- C-H: C=C[C]=CC1CC1 + [H] (hydrogen atom) | 425.6
- C-H: C=CC=CC1[CH]C1 + [H] (hydrogen atom) | 448.0
- C-H: C=CC=[C]C1CC1 + [H] (hydrogen atom) | 448.9
- C-C: [CH]=CC=C + [CH]1CC1 | 464.0
- C-H: [CH]=CC=CC1CC1 + [H] (hydrogen atom) | 470.3
- C-C: [CH]=C (vinyl radical) + [CH]=CC1CC1 | 482.7

## C=CC=CCC

- C-C: [CH2]C=CC=C + [CH3] (methyl radical) | 291.7
- C-H: C=CC=C[CH]C + [H] (hydrogen atom) | 330.7
- C-C: [CH]=CC=C + [CH2]C (ethyl radical) | 423.3
- C-H: C=[C]C=CCC + [H] (hydrogen atom) | 423.7
- C-H: [CH2]CC=CC=C + [H] (hydrogen atom) | 425.2
- C-H: C=C[C]=CCC + [H] (hydrogen atom) | 426.0
- C-H: C=CC=[C]CC + [H] (hydrogen atom) | 454.9
- C-H: [CH]=CC=CCC + [H] (hydrogen atom) | 467.5
- C-C: [CH]=C (vinyl radical) + [CH]=CCC | 487.0

## C=CC=CCC#N

- C-H: C=CC=C[CH]C#N + [H] (hydrogen atom) | 321.2
- C-C: [CH]=CC=C + [CH2]C#N | 396.9
- C-C: [CH2]C=CC=C + [C]#N | 420.1
- C-H: C=[C]C=CCC#N + [H] (hydrogen atom) | 426.6
- C-H: C=C[C]=CCC#N + [H] (hydrogen atom) | 432.2
- C-H: C=CC=[C]CC#N + [H] (hydrogen atom) | 464.8
- C-H: [CH]=CC=CCC#N + [H] (hydrogen atom) | 469.1
- C-C: [CH]=C (vinyl radical) + [CH]=CCC#N | 490.3

## C=CC=CCC(=O)O

- C-C: [CH2]C=CC=C + O=[C]O | 302.7
- C-H: C=CC=C[CH]C(=O)O + [H] (hydrogen atom) | 325.2
- C-C: [CH]=CC=C + [CH2]C(=O)O | 408.4
- C-H: C=[C]C=CCC(=O)O + [H] (hydrogen atom) | 420.7
- C-H: C=C[C]=CCC(=O)O + [H] (hydrogen atom) | 429.1
- C-O: C=CC=CC[C]=O + [OH] (hydroxyl radical) | 456.4
- O-H: C=CC=CCC([O])=O + [H] (hydrogen atom) | 458.9
- C-H: C=CC=[C]CC(=O)O + [H] (hydrogen atom) | 461.5
- C-H: [CH]=CC=CCC(=O)O + [H] (hydrogen atom) | 467.9
- C-C: [CH]=C (vinyl radical) + [CH]=CCC(=O)O | 486.4

## C=CC=CCCO

- C-C: [CH2]C=CC=C + [CH2]O | 283.5
- C-H: C=CC=C[CH]CO + [H] (hydrogen atom) | 344.8
- C-O: [CH2]CC=CC=C + [OH] (hydroxyl radical) | 399.5
- C-H: C=CC=CC[CH]O + [H] (hydrogen atom) | 405.1
- C-H: C=[C]C=CCCO + [H] (hydrogen atom) | 424.2
- C-H: C=C[C]=CCCO + [H] (hydrogen atom) | 428.9
- C-C: [CH]=CC=C + [CH2]CO | 431.2
- O-H: C=CC=CCC[O] + [H] (hydrogen atom) | 443.9
- C-H: C=CC=[C]CCO + [H] (hydrogen atom) | 455.7
- C-H: [CH]=CC=CCCO + [H] (hydrogen atom) | 468.0
- C-C: [CH]=C (vinyl radical) + [CH]=CCCO | 486.7

## C=CC=CCCl

- C-Cl: [CH2]C=CC=C + [Cl] (chlorine atom) | 268.8
- C-H: C=CC=C[CH]Cl + [H] (hydrogen atom) | 331.4
- C-C: [CH]=CC=C + [CH2]Cl | 419.2
- C-H: C=[C]C=CCCl + [H] (hydrogen atom) | 421.3
- C-H: C=C[C]=CCCl + [H] (hydrogen atom) | 429.3
- C-H: C=CC=[C]CCl + [H] (hydrogen atom) | 457.1
- C-H: [CH]=CC=CCCl + [H] (hydrogen atom) | 468.1
- C-C: [CH]=C (vinyl radical) + [CH]=CCCl | 488.3